## Bond strengths, calculated (gas phase, 298.15 K, ±0.4 kcal/mol)

### Oc1c[nH]cn1

bond,radicals formed,bond dissociation enthalpy (kcal/mol)
C-O,[OH] (hydroxyl radical) + [c]1c[nH]cn1,117.1
O-H,[O]c1c[nH]cn1 + [H] (hydrogen atom),83.3
C-H,Oc1[c][nH]cn1 + [H] (hydrogen atom),119.4
N-H,OC1=C[N]C=N1 + [H] (hydrogen atom),86.8
C-H,Oc1c[nH][c]n1 + [H] (hydrogen atom),117.6

### Oc1nc(Cl)c[nH]1

bond,radicals formed,bond dissociation enthalpy (kcal/mol)
C-O,[OH] (hydroxyl radical) + Clc1c[nH][c]n1,119.9
C-Cl,Oc1n[c]c[nH]1 + [Cl] (chlorine atom),100.4
O-H,[O]c1nc(Cl)c[nH]1 + [H] (hydrogen atom),77.1
C-H,Oc1nc(Cl)[c][nH]1 + [H] (hydrogen atom),122.5
N-H,OC1=NC(Cl)=C[N]1 + [H] (hydrogen atom),84.9

### Oc1nc(S)c[nH]1

bond,radicals formed,bond dissociation enthalpy (kcal/mol)
C-O,[OH] (hydroxyl radical) + Sc1c[nH][c]n1,119.4
C-S,Oc1n[c]c[nH]1 + [SH] (sulfanyl radical),93.1
O-H,[O]c1nc(S)c[nH]1 + [H] (hydrogen atom),75.3
S-H,Oc1nc([S])c[nH]1 + [H] (hydrogen atom),76.2
C-H,Oc1nc(S)[c][nH]1 + [H] (hydrogen atom),116.3
N-H,OC1=NC(S)=C[N]1 + [H] (hydrogen atom),81.8

### Oc1ncc[nH]1

bond,radicals formed,bond dissociation enthalpy (kcal/mol)
C-O,[OH] (hydroxyl radical) + [c]1ncc[nH]1,119.3
O-H,[O]c1ncc[nH]1 + [H] (hydrogen atom),78.2
C-H,Oc1n[c]c[nH]1 + [H] (hydrogen atom),118.2
C-H,Oc1nc[c][nH]1 + [H] (hydrogen atom),120.8
N-H,OC1=NC=C[N]1 + [H] (hydrogen atom),87.5

### Sc1nc(Cl)c[nH]1

bond,radicals formed,bond dissociation enthalpy (kcal/mol)
C-S,[SH] (sulfanyl radical) + Clc1c[nH][c]n1,92.0
C-Cl,Sc1n[c]c[nH]1 + [Cl] (chlorine atom),100.1
S-H,[S]c1nc(Cl)c[nH]1 + [H] (hydrogen atom),75.5
C-H,Sc1nc(Cl)[c][nH]1 + [H] (hydrogen atom),121.7
N-H,SC1=NC(Cl)=C[N]1 + [H] (hydrogen atom),84.4